Computed electron affinities of radicals (isolated molecules, 298.15 K, ±2 kJ/mol)

radical: anion | electron affinity (kJ/mol)
CC1=NN=C(N(C)C)[N]1: Cc1nnc(N(C)C)[n-]1 | 223.2
CC1=NN=C(P(C)C)[N]1: Cc1nnc(P(C)C)[n-]1 | 299.1
Cc1nnc([N]C(=O)C2(N)CCC2)s1: Cc1nnc([N-]C(=O)C2(N)CCC2)s1 | 334.5
Cc1nnc([N]S(=O)(=O)c2nncs2)s1: Cc1nnc([N-]S(=O)(=O)c2nncs2)s1 | 388.8